Geometry, computed (isolated molecules, Å, at the energy minimum)

19
C9H10
C -0.15 0.68 1.85
C -0.30 -0.76 -0.98
H -2.88 0.68 0.51
C -1.71 -0.69 -0.68
C 0.31 0.58 -0.65
C -0.63 1.10 0.46
C 0.68 -1.68 -1.14
H 0.78 1.18 2.10
C 1.77 0.27 -0.52
H -0.89 0.92 2.61
C 1.96 -1.03 -0.87
H -2.46 -1.41 -0.97
H 0.02 -0.39 1.87
H 0.19 1.23 -1.53
C -1.93 0.39 0.11
H 2.92 -1.52 -0.94
H 2.54 0.99 -0.32
H -0.75 2.19 0.43
H 0.55 -2.74 -1.33

Structure: C[C@@H]1C=CC2=CC=C[C@@H]21

25
C10H11F2NO
H 1.52 -0.28 -3.07
H -2.11 -1.16 -0.25
H -3.15 -1.83 1.87
N -2.11 -1.51 4.30
H -1.81 -0.98 5.10
H 1.55 1.58 0.06
C -0.34 -0.33 0.65
F 1.72 2.68 -4.45
C 0.30 -0.11 1.87
C -1.59 -0.96 0.68
H -0.16 -0.44 -1.52
C -0.29 -0.47 3.07
C -2.18 -1.34 1.88
C -1.55 -1.08 3.09
H 0.23 -0.30 4.00
H 0.25 0.95 -3.29
F 1.83 0.70 -5.38
H 3.18 1.39 -4.07
H -3.12 -1.59 4.27
C 1.16 1.02 -0.78
H 1.28 0.34 1.89
O 1.74 1.44 -1.93
C 1.32 0.79 -3.11
C 2.10 1.40 -4.24
C 0.23 0.07 -0.64

Structure: Nc1ccc(/C=C/OCC(F)F)cc1

26
C11H10N2O3
H 1.78 2.59 -1.14
N 3.28 -2.11 0.44
C -1.36 1.96 0.01
C -0.14 -2.22 0.93
C 2.31 -1.95 1.05
H 0.96 -0.66 1.96
H -2.22 2.51 0.35
N -0.24 4.12 -0.36
C -1.33 0.58 -0.02
C 0.93 0.62 -0.87
C -1.38 -2.12 -1.25
H 0.71 -1.94 -1.03
H 1.08 -2.24 2.71
O 0.76 4.71 -0.74
O -1.26 4.67 0.05
H -1.06 -1.97 1.46
C 0.92 2.01 -0.83
H -2.21 0.02 0.28
H -0.12 -3.30 0.85
O -2.24 -2.82 -0.79
H 1.81 0.10 -1.20
C -0.22 2.65 -0.39
C -0.19 -0.11 -0.46
H -1.42 -1.78 -2.30
C 1.05 -1.73 1.76
C -0.18 -1.62 -0.47

Structure: N#CCC[C@@H](C=O)c1ccc([N+](=O)[O-])cc1

23
C10H9ClO3
H 3.27 2.17 -1.68
C 0.41 0.37 -1.31
H -0.08 -0.50 -1.72
C -0.08 -2.80 1.88
H -0.64 -3.73 1.80
C 1.71 2.60 -0.28
H 0.00 2.80 1.02
C -2.16 -0.55 -0.14
H -3.11 -0.62 0.39
H 0.81 -2.87 1.25
C 0.47 2.24 0.23
C 2.31 1.87 -1.30
H -2.34 -0.56 -1.21
H 0.19 -2.60 2.91
O -0.89 -1.70 1.47
Cl 2.52 3.98 0.36
C -1.51 0.76 0.29
C -0.18 1.11 -0.28
H 2.11 0.18 -2.61
C -1.32 -1.76 0.20
C 1.65 0.76 -1.81
O -1.07 -2.66 -0.55
O -2.07 1.49 1.08

Structure: COC(=O)CC(=O)c1cccc(Cl)c1

35
C14H18N2O
C 1.64 -3.94 0.78
H -3.76 5.41 -0.84
H 2.47 -4.38 1.32
C -2.65 3.71 -1.47
H 3.10 -2.17 -0.67
H 1.57 -1.00 2.59
H -2.07 5.80 -1.19
C 0.15 2.00 0.25
N -1.52 3.36 -0.80
C -1.01 2.07 -0.55
C 0.51 -1.80 0.18
C -2.92 5.20 -1.50
C 1.66 -2.42 0.93
H 3.05 -0.81 0.45
H 0.62 -2.47 2.84
H 1.72 -4.23 -0.27
H -2.48 0.97 -1.66
H 0.58 2.92 0.63
H 3.82 -2.32 0.93
O -3.41 2.92 -1.99
H -3.21 5.48 -2.51
C -1.60 0.92 -1.05
H -2.13 -1.80 -1.66
H 0.72 -4.36 1.18
C -0.45 -2.46 -0.54
H -0.98 4.11 -0.41
N -1.34 -1.56 -1.09
C 2.99 -1.90 0.38
H 2.39 -2.52 2.97
C -0.98 -0.29 -0.72
H 1.63 0.78 1.18
C 0.74 0.79 0.56
H -0.57 -3.51 -0.72
C 1.55 -2.08 2.42
C 0.18 -0.40 0.07

Structure: CC(=O)Nc1ccc2c(C(C)(C)C)c[nH]c2c1

29
C13H15N
C 1.63 0.36 -1.43
C -2.52 1.03 2.07
H -2.31 0.76 4.15
C -1.06 1.24 -0.07
H 0.60 -2.63 -0.25
C -0.44 -0.13 -0.16
H -1.33 1.71 -1.02
H -4.25 2.23 1.70
C 2.82 -0.03 -2.02
H -1.58 -0.57 3.09
C -2.24 0.52 0.69
H -3.17 0.55 0.10
H -0.52 1.96 0.55
C -1.44 -0.74 0.50
H 1.33 1.40 -1.46
C 3.22 -1.36 -1.99
H -2.73 3.10 1.57
H -1.63 -1.77 0.79
H 4.78 -1.15 -3.27
H 2.72 -3.33 -1.29
C 1.22 -1.90 -0.75
N 4.45 -1.75 -2.53
C 2.41 -2.29 -1.34
C -3.25 2.33 2.14
C -2.11 0.37 3.16
H 3.44 0.71 -2.52
C 0.81 -0.56 -0.78
H -3.36 2.68 3.17
H 4.49 -2.72 -2.81

Structure: C=C(C)[C@@H]1C=C(c2ccc(N)cc2)C1